**Conformers, calculated (isolated molecules, atoms numbered as in the SMILES, hydrogens last, from a machine-learned potential, ±0.1 kcal/mol)**

O=S(=O)(c1nnco1)[C@H]1COC[C@H](Br)C1:

| conformer | shape | relative energy (kcal/mol) |
| --- | --- | --- |
| 1 | O1-S2-C4-N5 27°; O1-S2-C9-C10 -158°; S2 on C9 axial; Br14 on C13 equatorial | 0.00 |
| 2 | O1-S2-C4-N5 101°; O1-S2-C9-C10 47°; S2 on C9 axial; Br14 on C13 equatorial | 0.43 |
| 3 | O1-S2-C4-N5 -107°; O1-S2-C9-C10 -175°; S2 on C9 equatorial; Br14 on C13 axial | 0.86 |
| 4 | O1-S2-C4-N5 -119°; O1-S2-C9-C10 49°; S2 on C9 equatorial; Br14 on C13 axial | 0.98 |
| 5 | O1-S2-C4-N5 -128°; O1-S2-C9-C10 -79°; S2 on C9 equatorial; Br14 on C13 axial | 1.13 |

O=S(=O)(c1nnco1)[C@H]1COC[C@@H](Br)C1:

| conformer | shape | relative energy (kcal/mol) |
| --- | --- | --- |
| 1 | O1-S2-C4-N5 -129°; O1-S2-C9-C10 -81°; S2 on C9 equatorial; Br14 on C13 equatorial | 0.00 |
| 2 | O1-S2-C4-N5 125°; O1-S2-C9-C10 -41°; S2 on C9 equatorial; Br14 on C13 equatorial | 0.05 |
| 3 | O1-S2-C4-N5 -108°; O1-S2-C9-C10 46°; S2 on C9 equatorial; Br14 on C13 equatorial | 0.50 |
| 4 | O1-S2-C4-N5 32°; O1-S2-C9-C10 -168° | 4.70 |